**Tautomeric equilibria, computed (isolated molecules, 298.15 K, ±0.5 kcal/mol)**

tautomer A	tautomer B	ΔH (A to B) (kcal/mol)	ΔG (A to B) (kcal/mol)
C=C(O)OCCCCOO	CC(=O)OCCCCOO	-28.9	-28.1